# Calculated proton affinities (gas phase, 298.15 K, ±0.5 kcal/mol)

## C=CC(=N)CCCl

ion formed         atom  proton affinity (kcal/mol)
C=CC(=[NH2+])CCCl  N     223.2

## O=C(O)c1cc(NO)no1

ion formed              atom  proton affinity (kcal/mol)
O=C(O)c1cc(NO)[nH+]o1   N     207.5
O=C(O)c1cc([NH2+]O)no1  N     190.7
ONc1cc(C(O)=[OH+])on1   O     190.3
O=C([OH2+])c1cc(NO)no1  O     169.4

## CCc1cc(C(N)=O)no1

ion formed             atom  proton affinity (kcal/mol)
CCc1cc(C(N)=[OH+])no1  O     207.6
CCc1cc(C(N)=O)[nH+]o1  N     206.2